Tautomeric equilibria, calculated (gas phase, 298.15 K, ±0.6 kcal/mol)

| tautomer A | tautomer B | ΔH (A to B) (kcal/mol) | ΔG (A to B) (kcal/mol) |
| --- | --- | --- | --- |
| N#Cc1cccc(C=CCC(=O)O)c1 | N#Cc1cccc(C=CC=C(O)O)c1 | 18.8 | 18.7 |
| NC(=O)C=Cc1ccccc1 | N=C(O)C=Cc1ccccc1 | 10.7 | 11.4 |
| NC(=O)c1cccc(C=CCCO)c1 | N=C(O)c1cccc(C=CCCO)c1 | 11.6 | 11.8 |
| NC=Cc1cccc(N)c1 | N=CCc1cccc(N)c1 | 1.3 | 1.0 |